Computed effects of one substituent (gas phase, 298.15 K, machine-learned potential, ±0.6 kcal/mol)

**Addition of methanol to the carbonyl group with CO**

substituent: molecule; product; reaction enthalpy (kcal/mol)
cyclopropyl: NCC(=O)c1cccc(C2CC2)c1; COC(O)(CN)c1cccc(C2CC2)c1; -11.1
H: NCC(=O)c1ccccc1; COC(O)(CN)c1ccccc1; -8.5
hydroxymethyl: NCC(=O)c1cccc(CO)c1; COC(O)(CN)c1cccc(CO)c1; -10.2
acetamido: CC(=O)Nc1cccc(C(=O)CN)c1; COC(O)(CN)c1cccc(NC(C)=O)c1; -10.9
methylthio: CSc1cccc(C(=O)CN)c1; COC(O)(CN)c1cccc(SC)c1; -10.0
methoxycarbonyl: COC(=O)c1cccc(C(=O)CN)c1; COC(=O)c1cccc(C(O)(CN)OC)c1; -11.6
chloro: NCC(=O)c1cccc(Cl)c1; COC(O)(CN)c1cccc(Cl)c1; -12.2
isopropyl: CC(C)c1cccc(C(=O)CN)c1; COC(O)(CN)c1cccc(C(C)C)c1; -11.1
hydroxy: NCC(=O)c1cccc(O)c1; COC(O)(CN)c1cccc(O)c1; -11.4
methoxy: COc1cccc(C(=O)CN)c1; COc1cccc(C(O)(CN)OC)c1; -10.6
bromo: NCC(=O)c1cccc(Br)c1; COC(O)(CN)c1cccc(Br)c1; -12.2
vinyl: C=Cc1cccc(C(=O)CN)c1; C=Cc1cccc(C(O)(CN)OC)c1; -8.8
aminomethyl: NCC(=O)c1cccc(CN)c1; COC(O)(CN)c1cccc(CN)c1; -11.0
cyano: N#Cc1cccc(C(=O)CN)c1; COC(O)(CN)c1cccc(C#N)c1; -12.8
carboxy: NCC(=O)c1cccc(C(=O)O)c1; COC(O)(CN)c1cccc(C(=O)O)c1; -11.9
phenyl: NCC(=O)c1cccc(-c2ccccc2)c1; COC(O)(CN)c1cccc(-c2ccccc2)c1; -11.4
carbamoyl: NCC(=O)c1cccc(C(N)=O)c1; COC(O)(CN)c1cccc(C(N)=O)c1; -10.8
amino: NCC(=O)c1cccc(N)c1; COC(O)(CN)c1cccc(N)c1; -11.0
nitro: NCC(=O)c1cccc([N+](=O)[O-])c1; COC(O)(CN)c1cccc([N+](=O)[O-])c1; -12.8
acetoxy: CC(=O)Oc1cccc(C(=O)CN)c1; COC(O)(CN)c1cccc(OC(C)=O)c1; -12.0
ethyl: CCc1cccc(C(=O)CN)c1; CCc1cccc(C(O)(CN)OC)c1; -11.2
methyl: Cc1cccc(C(=O)CN)c1; COC(O)(CN)c1cccc(C)c1; -11.1
trifluoromethyl: NCC(=O)c1cccc(C(F)(F)F)c1; COC(O)(CN)c1cccc(C(F)(F)F)c1; -9.5
ethynyl: C#Cc1cccc(C(=O)CN)c1; C#Cc1cccc(C(O)(CN)OC)c1; -11.9
mercapto: NCC(=O)c1cccc(S)c1; COC(O)(CN)c1cccc(S)c1; -11.7
fluoro: NCC(=O)c1cccc(F)c1; COC(O)(CN)c1cccc(F)c1; -9.0
methylsulfonyl: CS(=O)(=O)c1cccc(C(=O)CN)c1; COC(O)(CN)c1cccc(S(C)(=O)=O)c1; -12.5
dimethylamino: CN(C)c1cccc(C(=O)CN)c1; COC(O)(CN)c1cccc(N(C)C)c1; -10.6
benzyl: NCC(=O)c1cccc(Cc2ccccc2)c1; COC(O)(CN)c1cccc(Cc2ccccc2)c1; -11.0
tert-butyl: CC(C)(C)c1cccc(C(=O)CN)c1; COC(O)(CN)c1cccc(C(C)(C)C)c1; -11.1

**Bond dissociation enthalpy**

substituent: molecule; product; bond dissociation enthalpy (kcal/mol)
chloro: NCC(CCl)c1ccc(C(F)(F)F)cc1; [NH2] + [CH2]C(CCl)c1ccc(C(F)(F)F)cc1; 86.3
fluoro: NCC(CF)c1ccc(C(F)(F)F)cc1; [NH2] + [CH2]C(CF)c1ccc(C(F)(F)F)cc1; 86.2
fluoromethyl: NCC(CCF)c1ccc(C(F)(F)F)cc1; [NH2] + [CH2]C(CCF)c1ccc(C(F)(F)F)cc1; 86.2
ethynyl: C#CCC(CN)c1ccc(C(F)(F)F)cc1; C#CCC([CH2])c1ccc(C(F)(F)F)cc1 + [NH2]; 86.5
H: CC(CN)c1ccc(C(F)(F)F)cc1; [CH2]C(C)c1ccc(C(F)(F)F)cc1 + [NH2]; 86.6
ethyl: CCCC(CN)c1ccc(C(F)(F)F)cc1; [CH2]C(CCC)c1ccc(C(F)(F)F)cc1 + [NH2]; 86.5

substituent: molecule; product; bond dissociation enthalpy (kcal/mol)
silyl: CNC(=O)N[SiH3]; CNC(=O)[N][SiH3] + [H]; 109.8
benzyl: CNC(=O)NCc1ccccc1; CNC(=O)[N]Cc1ccccc1 + [H]; 101.7
cyanomethyl: CNC(=O)NCC#N; CNC(=O)[N]CC#N + [H]; 101.9
ethyl: CCNC(=O)NC; CC[N]C(=O)NC + [H]; 101.1
fluoro: CNC(=O)NF; CNC(=O)[N]F + [H]; 93.1
H: CNC(N)=O; CNC([NH])=O + [H]; 107.2
carboxymethyl: CNC(=O)NCC(=O)O; CNC(=O)[N]CC(=O)O + [H]; 102.4
phenoxy: CNC(=O)NOc1ccccc1; CNC(=O)[N]Oc1ccccc1 + [H]; 88.2